Effects of one substituent, calculated (isolated molecules, 298.15 K, from a machine-learned potential, ±0.6 kcal/mol)

Bond dissociation enthalpy

substituent: molecule | product | bond dissociation enthalpy (kcal/mol)
ethynyl: C#CCNC(=O)OCOC(C)=O | C#CC[NH] + CC(=O)OCO[C]=O | 102.1
carbamoyl: CC(=O)OCOC(=O)NCC(N)=O | CC(=O)OCO[C]=O + [NH]CC(N)=O | 102.2
chloro: CC(=O)OCOC(=O)NCCl | CC(=O)OCO[C]=O + [NH]CCl | 102.3
carboxy: CC(=O)OCOC(=O)NCC(=O)O | CC(=O)OCO[C]=O + [NH]CC(=O)O | 102.5
mercapto: CC(=O)OCOC(=O)NCS | CC(=O)OCO[C]=O + [NH]CS | 102.6
H: CNC(=O)OCOC(C)=O | C[NH] + CC(=O)OCO[C]=O | 102.7
cyclopropyl: CC(=O)OCOC(=O)NCC1CC1 | CC(=O)OCO[C]=O + [NH]CC1CC1 | 103.1
trifluoromethyl: CC(=O)OCOC(=O)NCC(F)(F)F | CC(=O)OCO[C]=O + [NH]CC(F)(F)F | 103.1
amino: CC(=O)OCOC(=O)NCN | CC(=O)OCO[C]=O + [NH]CN | 103.2
hydroxy: CC(=O)OCOC(=O)NCO | CC(=O)OCO[C]=O + [NH]CO | 103.7
methylsulfonyl: CC(=O)OCOC(=O)NCS(C)(=O)=O | CC(=O)OCO[C]=O + CS(=O)(=O)C[NH] | 104.7
benzyl: CC(=O)OCOC(=O)NCCc1ccccc1 | CC(=O)OCO[C]=O + [NH]CCc1ccccc1 | 104.8

substituent: molecule | product | bond dissociation enthalpy (kcal/mol)
vinyl: C=CN1CCN(CC)CC1 | C=CN1[CH]CN(CC)CC1 + [H] | 92.2
acetyl: CCN1CCN(C(C)=O)CC1 | CCN1C[CH]N(C(C)=O)CC1 + [H] | 93.0
dimethylamino: CCN1CCN(N(C)C)CC1 | CCN1C[CH]N(N(C)C)CC1 + [H] | 93.2
benzyl: CCN1CCN(Cc2ccccc2)CC1 | CCN1C[CH]N(Cc2ccccc2)CC1 + [H] | 93.4
cyclopropyl: CCN1CCN(C2CC2)CC1 | CCN1C[CH]N(C2CC2)CC1 + [H] | 93.6
nitro: CCN1CCN([N+](=O)[O-])CC1 | CCN1C[CH]N([N+](=O)[O-])CC1 + [H] | 94.1
phenyl: CCN1CCN(c2ccccc2)CC1 | CCN1C[CH]N(c2ccccc2)CC1 + [H] | 94.4
methylsulfonyl: CCN1CCN(S(C)(=O)=O)CC1 | CCN1C[CH]N(S(C)(=O)=O)CC1 + [H] | 95.4
cyano: CCN1CCN(C#N)CC1 | CCN1C[CH]N(C#N)CC1 + [H] | 95.8
hydroxy: CCN1CCN(O)CC1 | CCN1C[CH]N(O)CC1 + [H] | 96.4
carbamoyl: CCN1CCN(C(N)=O)CC1 | CCN1C[CH]N(C(N)=O)CC1 + [H] | 96.5
fluoro: CCN1CCN(F)CC1 | CCN1C[CH]N(F)CC1 + [H] | 97.3

Exchange of bromine for amino with N

substituent: molecule | product | reaction enthalpy (kcal/mol)
methoxy: COC(Br)CCCl | COC(N)CCCl + Br | 2.0
4-(trifluoromethyl)phenyl: FC(F)(F)c1ccc(C(Br)CCCl)cc1 | NC(CCCl)c1ccc(C(F)(F)F)cc1 + Br | 3.4
2-oxopropyl: CC(=O)CC(Br)CCCl | CC(=O)CC(N)CCCl + Br | 4.2
methyl: CC(Br)CCCl | CC(N)CCCl + Br | 5.3
H: ClCCCBr | NCCCCl + Br | 5.4
dihydroxyboryl: OB(O)C(Br)CCCl | NC(CCCl)B(O)O + Br | 7.1